## Computed isomers (gas phase, 298.15 K)

### C11H16O2Si (±3 kJ/mol)

isomer                               relative enthalpy (kJ/mol)
CC(=O)O[C@@H]([SiH3])CCc1ccccc1      0.0
C[Si](C)(C)[C@@H]1O[C@@H]1Oc1ccccc1  41.9

### C17H15N (±1.2 kJ/mol)

isomer                                 relative enthalpy (kJ/mol)
N#Cc1ccc([C@@H]2CC[C@H]2c2ccccc2)cc1   0.0
N#Cc1ccc([C@@H]2CC[C@@H]2c2ccccc2)cc1  9.5

### C15H22BFN2O4S (±1.4 kJ/mol)

isomer                                           relative enthalpy (kJ/mol)
COC(=O)c1c(F)cccc1B(O)OCS[C@@H]1C[C@H](CN)CCN1   0.0
COC(=O)c1c(F)cccc1B(O)OCS[C@@H]1C[C@@H](CN)CCN1  12.8

### C5H8O3 (±1.5 kJ/mol)

isomer              relative enthalpy (kJ/mol)
C/C(=C/C(=O)O)CO    0.0
CC(=O)[C@@H]1COCO1  84.0
COCCC(=O)C=O        119.1

### C11H19N4O4P (±1.3 kJ/mol)

isomer                                                relative enthalpy (kJ/mol)
CC(=O)NC[P@@](C)[C@@H]1C[C@H](N(C)O)c2onnc2[C@H]1O    0.0
CC(=O)NC[P@@](C)[C@@H]1C[C@H](N(C)O)c2onnc2[C@@H]1O   6.4
CC(=O)NC[P@@](C)[C@@H]1C[C@@H](N(C)O)c2onnc2[C@@H]1O  10.1
CC(=O)NC[P@@](C)[C@@H]1C[C@@H](N(C)O)c2onnc2[C@H]1O   12.5

### C8H13N (±1.7 kJ/mol)

isomer                     relative enthalpy (kJ/mol)
C[C@@H]1CCCC[C@@H]1C#N     0.0
C#C[C@@H]1CCCC[C@H]1N      160.2
C=CC[C@@H]1CN1C(=C)C       238.0
C=CC[C@@H]1C[N@@]1CC=C     268.6
C=C(C)[C@@H]1C[N@@]1C1CC1  280.0

### C9H13N7O (±3 kJ/mol)

isomer                             relative enthalpy (kJ/mol)
Cc1cnc(N(C)Cc2ncn[nH]2)c(NO)n1     0.0
CN(C)COc1cnc(NN)c2cnnnc12          166.2
C=C[C@@H](/C=N/O)NC(=C)c1cnnnc1NN  343.3

### C10H15NO (±2 kJ/mol)

isomer                          relative enthalpy (kJ/mol)
Cc1ccc(COCCN)cc1                0.0
CN(C)COCc1ccccc1                40.8
CC#C[C@@H]1CC[C@H](N(C)C)C1=O   164.8
C#CC[C@@H]1CC[C@@H](N(C)C)C1=O  172.9